Tautomeric equilibria (calculated, gas phase, 298.15 K, ±0.4 kcal/mol)

tautomer A,tautomer B,ΔH (A to B) (kcal/mol),ΔG (A to B) (kcal/mol)
NS(=O)(=O)c1c[nH]nn1,NS(=O)(=O)c1cn[nH]n1,-2.6,-2.6
NS(=O)(=O)c1cnn[nH]1,NS(=O)(=O)c1cn[nH]n1,-3.9,-3.8
CSc1nc2cc(S(C)(=O)=O)ccc2[nH]1,CSc1nc2ccc(S(C)(=O)=O)cc2[nH]1,-0.2,-0.1
CCC1CC(F)CCC1=C(O)O,CCC1CC(F)CCC1C(=O)O,-26.3,-25.8
CN=C(O)OCC#N,CNC(=O)OCC#N,-19.3,-19.6